# Enthalpies of isomers, calculated (isolated molecules, 298.15 K)

## C8H13F3N2O (±0.2 kcal/mol)

| isomer | enthalpy above the lowest of these (kcal/mol) |
| --- | --- |
| C=C[C@@H]1CC[C@@]1(CN)N(O)C(F)(F)F | 0.0 |
| C=C[C@@H]1CC[C@]1(CN)N(O)C(F)(F)F | 1.8 |

## C11H10FNO (±0.2 kcal/mol)

| isomer | enthalpy above the lowest of these (kcal/mol) |
| --- | --- |
| C=C/C=C(\N)C(=O)c1ccc(F)cc1 | 0.0 |
| C=C/C=C(/N)C(=O)c1ccc(F)cc1 | 3.5 |

## C13H14O3 (±0.3 kcal/mol)

| isomer | enthalpy above the lowest of these (kcal/mol) |
| --- | --- |
| CC(=O)O/C=C/C(=O)Cc1ccc(C)cc1 | 0.0 |
| CC(=O)O/C=C\C(=O)Cc1ccc(C)cc1 | 0.9 |

## C8H9NO2 (±0.2 kcal/mol)

| isomer | enthalpy above the lowest of these (kcal/mol) |
| --- | --- |
| N#C[C@@H]1C[C@@H](C=O)CCC1=O | 0.0 |
| N#C[C@@H]1C[C@H](C=O)CCC1=O | 1.1 |

## C14H14F3N3O3 (±1 kcal/mol)

| isomer | enthalpy above the lowest of these (kcal/mol) |
| --- | --- |
| COC(=O)Cc1cc(N(C)C)cc2nncc(OC(F)(F)F)c12 | 0.0 |
| COC(=O)/C(=N/c1c(F)ncnc1C(F)F)[C@@H]1O[C@H]2CCC[C@H]21 | 14.5 |

## C3H5BrO4 (±0.4 kcal/mol)

| isomer | enthalpy above the lowest of these (kcal/mol) |
| --- | --- |
| O=C(O)CC(O)(O)Br | 0.0 |
| O=C(O)C(O)(O)CBr | 7.7 |
| O=C(OCO)OCBr | 18.0 |
| O=C(OCO)[C@@H](O)Br | 19.0 |
| O=C(OCBr)C(O)O | 22.8 |

## C6H9ClO (±0.4 kcal/mol)

| isomer | enthalpy above the lowest of these (kcal/mol) |
| --- | --- |
| CC(=O)[C@@H]1C[C@H]1CCl | 0.0 |
| CC(=O)C[C@@H]1C[C@@H]1Cl | 5.0 |
| O=C[C@@H]1CC[C@H]1CCl | 7.0 |
| O/C=C\[C@@H]1C[C@H]1CCl | 15.0 |
| OC/C=C/[C@@H]1C[C@@H]1Cl | 23.8 |
| Cl[C@@H]1CC[C@H]1[C@@H]1CO1 | 27.1 |

## C7H13NO2S2 (±0.2 kcal/mol)

| isomer | enthalpy above the lowest of these (kcal/mol) |
| --- | --- |
| CS(=O)(=O)[C@@H]1N[C@H]2CSCC[C@H]21 | 0.0 |
| CS(=O)(=O)[C@@H]1N[C@@H]2CSCC[C@H]12 | 1.5 |
| CS(=O)(=O)[C@@H]1N[C@@H]2CSCC[C@@H]12 | 3.3 |
| CS(=O)(=O)[C@@H]1N[C@H]2CSCC[C@@H]21 | 4.9 |